**Electron affinities of radicals, calculated (gas phase, 298.15 K, ±2 kJ/mol)**

radical: anion; electron affinity (kJ/mol)
[CH2]C(=O)c1ncccc1C(=O)OC: [CH2-]C(=O)c1ncccc1C(=O)OC; 224.6